**Computed effects of one substituent (gas phase, 298.15 K, ±0.02 eV)**

**Bond dissociation enthalpy**

| substituent | molecule | product | bond dissociation enthalpy (eV) |
| --- | --- | --- | --- |
| hydroxymethyl | CC(C)(C)C(=O)CC(=O)CO | CC(C)(C)[C]=O + [CH2]C(=O)CO | 3.291 |
| methylthio | CSC(=O)CC(=O)C(C)(C)C | [CH2]C(=O)SC + CC(C)(C)[C]=O | 3.255 |
| dimethylphosphino | CP(C)C(=O)CC(=O)C(C)(C)C | [CH2]C(=O)P(C)C + CC(C)(C)[C]=O | 3.266 |
| methoxy | COC(=O)CC(=O)C(C)(C)C | [CH2]C(=O)OC + CC(C)(C)[C]=O | 3.327 |
| 4-cyanophenyl | CC(C)(C)C(=O)CC(=O)c1ccc(C#N)cc1 | CC(C)(C)[C]=O + [CH2]C(=O)c1ccc(C#N)cc1 | 3.291 |
| H | CC(C)(C)C(=O)CC=O | CC(C)(C)[C]=O + [CH2]C=O | 3.220 |

**Deprotonation enthalpy**

| substituent | molecule | product | deprotonation enthalpy (eV) |
| --- | --- | --- | --- |
| ethynyl | C#Cc1cc(S(C)(=O)=O)n[nH]1 | C#Cc1cc(S(C)(=O)=O)n[n-]1 | 14.223 |
| amino | CS(=O)(=O)c1cc(N)[nH]n1 | CS(=O)(=O)c1cc(N)[n-]n1 | 14.468 |
| bromo | CS(=O)(=O)c1cc(Br)[nH]n1 | CS(=O)(=O)c1cc(Br)[n-]n1 | 14.041 |
| fluoro | CS(=O)(=O)c1cc(F)[nH]n1 | CS(=O)(=O)c1cc(F)[n-]n1 | 14.078 |
| mercapto | CS(=O)(=O)c1cc(S)[nH]n1 | CS(=O)(=O)c1cc(S)[n-]n1 | 14.237 |
| acetamido | CC(=O)Nc1cc(S(C)(=O)=O)n[nH]1 | CC(=O)Nc1cc(S(C)(=O)=O)n[n-]1 | 14.238 |
| carboxy | CS(=O)(=O)c1cc(C(=O)O)[nH]n1 | CS(=O)(=O)c1cc(C(=O)O)[n-]n1 | 14.138 |
| benzyl | CS(=O)(=O)c1cc(Cc2ccccc2)[nH]n1 | CS(=O)(=O)c1cc(Cc2ccccc2)[n-]n1 | 14.417 |